# Calculated isomers (gas phase, 298.15 K, from a machine-learned potential, ±0.013 eV)

## C11H10F3NOS

| isomer | enthalpy above the lowest of these (eV) |
| --- | --- |
| CS[C@@H]1C(=O)N[C@@H]1c1ccc(C(F)(F)F)cc1 | 0.034 |
| CS[C@@H]1C(=O)N[C@H]1c1ccc(C(F)(F)F)cc1 | 0.000 |

## C2H3N3O2

| isomer | enthalpy above the lowest of these (eV) |
| --- | --- |
| [N-]=[N+]=CC[N+](=O)[O-] | 3.051 |
| CC(=[N+]=[N-])[N+](=O)[O-] | 2.982 |
| ONc1cnon1 | 2.692 |
| N=C=NC[N+](=O)[O-] | 2.114 |
| COc1nnon1 | 1.744 |
| ONc1ncon1 | 1.509 |
| OCc1nnon1 | 1.486 |
| ONc1nnco1 | 1.243 |
| COc1nnno1 | 1.145 |
| OCc1nnno1 | 0.974 |
| [N-]=[N+]=NC(=O)CO | 0.262 |
| [N-]=[N+]=NCC(=O)O | 0.000 |